Computed reaction enthalpies from bond strengths (isolated molecules, 298.15 K, bond dissociation enthalpies in kcal/mol, from a machine-learned potential, ±0.5 kcal/mol):

O=C(O)C=CC1CCC1 + CCl (chloromethane) -> C (methane) + O=C(O)C=CC1(Cl)CCC1; broken H-C in O=C(O)C=CC1CCC1 81.9, C-Cl in CCl (chloromethane) 83.6; formed H-C in C (methane) 104.7, C-Cl in O=C(O)C=CC1(Cl)CCC1 67.3; ΔH 165.5 - 172.0 = -6.5 kcal/mol

CN(C[Si](C)(C)C)C(=O)CCN + ClCl (chlorine) -> CN(C[Si](C)(C)C)C(=O)C(Cl)CN + Cl (hydrogen chloride); broken C-H in CN(C[Si](C)(C)C)C(=O)CCN 96.8, Cl-Cl in ClCl (chlorine) 57.8; formed C-Cl in CN(C[Si](C)(C)C)C(=O)C(Cl)CN 79.5, H-Cl in Cl (hydrogen chloride) 103.0; ΔH 154.6 - 182.5 = -27.9 kcal/mol

CP(C)C=C=CCC(N)=O + ClCl (chlorine) -> Cl (hydrogen chloride) + CP(C=C=CCC(N)=O)CCl; broken H-C in CP(C)C=C=CCC(N)=O 97.5, Cl-Cl in ClCl (chlorine) 57.8; formed H-Cl in Cl (hydrogen chloride) 103.0, C-Cl in CP(C=C=CCC(N)=O)CCl 79.6; ΔH 155.3 - 182.6 = -27.3 kcal/mol